A distorted molecule: computed positions (bohr) and forces (hartree/bohr, ±0.00018); atoms in the order of the SMILES, hydrogens last

## CC(C)C[C@H](N)CC=O

Energy above the relaxed shape: 0.3417 hartree

atom  x (bohr)  y (bohr)  z (bohr)  Fx (hartree/bohr)  Fy (hartree/bohr)  Fz (hartree/bohr)
C1    -2.314    3.764     0.986     0.2771             -0.0325            0.4372
C2    0.753     3.255     0.514     -0.1839            -0.1543            -0.0354
C3    1.669     5.007     -0.963    0.0975             0.1873             -0.1456
C4    0.894     0.475     -0.908    -0.0777            0.0433             -0.0976
C5    -0.346    -1.780    -0.084    -0.0206            -0.0137            0.1627
N6    1.031     -2.052    2.683     0.0781             -0.0298            -0.0366
C7    -0.445    -4.005    -1.638    -0.0934            -0.0014            -0.0105
C8    -1.678    -6.230    -0.345    -0.0091            0.0072             0.1080
O9    -2.290    -6.352    2.015     0.0137             0.0114             -0.0935
H10   -2.096    5.752     2.448     -0.0097            -0.0412            -0.0534
H11   -2.874    2.689     2.872     -0.0041            0.0029             -0.0592
H12   -3.150    4.082     -0.296    -0.2122            0.0662             -0.3103
H13   1.633     2.644     1.980     0.0553             -0.0133            0.1104
H14   3.525     4.467     -2.055    -0.0197            0.0130             0.0343
H15   1.899     7.055     0.233     -0.0003            -0.0533            -0.0387
H16   0.625     5.571     -2.961    0.0070             -0.0148            0.0570
H17   -0.752    0.381     -2.873    0.0519             0.0290             0.0331
H18   2.667     -0.042    -1.774    0.0123             0.0070             0.0000
H19   -2.166    -1.770    1.047     0.0029             0.0235             -0.0350
H20   3.115     -2.354    2.034     -0.0650            0.0061             0.0311
H21   0.599     -3.607    3.849     0.0013             0.0153             -0.0273
H22   1.200     -4.820    -1.907    0.0940             -0.0323            -0.0276
H23   -1.420    -3.648    -3.498    0.0116             -0.0044            0.0151
H24   -1.475    -7.984    -1.285    -0.0072            -0.0212            -0.0182